Geometry (computed, isolated molecules, Å, at the energy minimum)

**C[C@@H]1CN[C@H]2OCCCC[C@H]12, C9H17NO**

Rotational constants (GHz): 1.847, 0.947, 0.701

28
C[C@@H]1CN[C@H]2OCCCC[C@H]12 C9H17NO
H -0.0429 -0.9541 -1.9259
C -0.3788 -0.2539 0.9605
H -2.9017 0.5070 0.7354
C -0.0616 0.0778 -1.5721
C -1.5112 0.5872 -1.6282
H 0.5577 0.6531 -2.2643
H 2.7136 -0.0075 -0.3115
C 0.5519 0.1752 -0.1847
H -2.5641 2.1438 1.3176
H -2.7594 2.2238 -1.0333
C 1.8740 -0.5365 1.6174
C 1.9082 -1.9947 -0.4446
H -1.0670 2.4978 -0.6776
H -1.1584 -0.9571 0.6381
N 0.4848 -0.8682 1.9360
C 1.8676 -0.5689 0.0891
H 0.2008 -0.6312 2.8750
H 1.0648 -2.5746 -0.0702
H 2.1717 0.4584 1.9694
C -2.1475 1.3055 0.7619
O -1.0357 0.8763 1.5262
H 1.8855 -2.0163 -1.5333
C -1.8499 1.7363 -0.6737
H -1.7326 0.8939 -2.6513
H 0.7504 1.2295 0.0263
H 2.8240 -2.4906 -0.1227
H 2.5493 -1.2738 2.0510
H -2.1935 -0.2383 -1.4104

**C[C@@H]1CN[C@@H]2S[C@H]2[C@@H]1C#CC[Si](C)(C)[C@@H]1CNOC1, C14H24N2OSSi**

Rotational constants (GHz): 0.529, 0.183, 0.180

43
C[C@@H]1CN[C@@H]2S[C@H]2[C@@H]1C#CC[Si](C)(C)[C@@H]1CNOC1 C14H24N2OSSi
H 0.5405 -3.3855 2.7932
Si 0.6704 -2.9759 0.3586
C -1.1093 -2.3565 0.1453
C 2.0078 -0.5059 -0.4206
C 0.1421 2.3285 0.9314
C -1.9998 2.5689 -0.0188
H -2.2413 4.6219 -0.6376
C 0.6923 -4.7763 -0.1372
H 0.4160 -4.9027 -1.1854
H 1.5251 -0.1872 0.5018
C 1.8404 -2.0146 -0.7524
N 1.3991 0.2160 -1.5363
H -3.0631 2.3857 0.1552
H 1.6872 -5.2032 -0.0031
N -0.3810 4.5470 0.3513
H 1.9699 -2.6216 -2.8767
H -0.5872 3.7982 2.3247
H -0.3839 5.5290 0.6028
C -1.2367 -0.9371 0.4459
H 1.0420 -1.7286 2.4612
H -1.8634 1.1310 -1.6367
H 0.5094 2.3128 -0.0864
H 2.2008 -3.0504 2.3035
C -1.8015 4.0964 0.2095
O 1.6867 -0.6176 -2.6613
S 1.5524 2.8469 1.9527
C -1.2586 0.2437 0.7069
C 1.4106 -1.9505 -2.2288
H -2.3651 2.7447 -2.1306
H 0.3869 0.1502 -1.4175
H 3.0613 -0.2379 -0.3753
C -1.6981 2.1942 -1.4677
C 0.0353 3.7036 1.4342
H -0.0040 -5.3622 0.4646
H -0.6770 2.4388 -1.7552
H -1.7516 -2.9413 0.8091
H -2.3686 4.3752 1.1076
H 0.3387 -2.1474 -2.3569
C 1.1601 -2.7654 2.1437
C -1.2133 1.6686 1.0233
H -1.6410 1.8254 2.0156
H -1.4484 -2.5597 -0.8735
H 2.8179 -2.4992 -0.6839

**C[C@@H]1CN[C@H]2S[C@@H]2[C@@H]1C#CC[Si](C)(C)[C@H]1CNOC1, C14H24N2OSSi**

Rotational constants (GHz): 0.481, 0.185, 0.151

43
C[C@@H]1CN[C@H]2S[C@@H]2[C@@H]1C#CC[Si](C)(C)[C@H]1CNOC1 C14H24N2OSSi
C 3.0151 -0.7548 2.2901
C 2.5389 0.3005 3.1944
H 3.3147 -1.6279 2.8565
C -1.1348 2.9606 -3.2877
S 4.2536 0.5225 2.6350
C 0.9102 -1.7532 2.3892
H -0.3155 2.5921 -0.2505
H -0.9701 -1.2625 1.4144
O -2.9289 -0.6291 -0.1231
Si -0.4472 1.4444 -2.4436
H 1.6061 1.2740 -3.8136
H -0.5587 -1.2247 -1.1031
H 2.2063 -1.9538 0.6505
H -1.6091 2.6981 -4.2344
H 1.5862 0.3514 5.0028
C -0.4216 -2.1365 1.7638
C 0.3900 2.0077 -0.8466
H 0.0142 -0.0213 3.2953
H -1.8845 3.4531 -2.6662
H 1.4032 -2.6603 2.7480
H -3.3527 -1.8410 -1.6001
H -0.3488 3.6867 -3.4998
C -2.7326 0.5985 -0.8560
H 1.2006 2.6894 -1.1197
H 1.2702 -0.2453 -2.9856
H -2.4904 0.2172 -2.9587
C -1.4461 -1.1911 -1.7328
N -2.5637 -1.7265 -0.9635
H -1.0501 -2.6601 2.4843
H -2.2639 1.2884 -0.1536
H -3.6991 1.0053 -1.1603
C 1.3599 -0.0428 0.5536
H 0.0880 -1.4366 4.3501
C 0.6532 -0.8516 3.6252
H -0.2766 -2.7982 0.9098
H 0.3528 0.1974 -4.4289
H 1.9458 1.0643 2.6947
C 1.9117 -1.1493 1.3281
H -1.2848 -1.8051 -2.6178
C 0.8108 0.5880 -3.5190
N 1.8794 -0.3241 4.3061
C 0.9221 0.9031 -0.0591
C -1.8540 0.2527 -2.0681

**C[C@@H]1CNC[C@@H](C(C)(C)C)[C@@]1(F)C(C)(C)C=O, C14H26FNO**

Rotational constants (GHz): 0.543, 0.508, 0.376

43
C[C@@H]1CNC[C@@H](C(C)(C)C)[C@@]1(F)C(C)(C)C=O C14H26FNO
H -1.6696 -2.2055 1.0796
H 3.0562 -1.1857 -1.5022
H 1.6068 -0.1966 0.7992
H 0.7941 2.4737 -1.0367
H 0.8572 -0.9133 -2.7633
C -1.6903 0.6339 -0.1339
C 0.9526 0.1560 -2.5702
H -0.1415 -1.9563 -0.9526
H 1.5628 -2.1973 -0.6837
C 0.8638 -0.2668 -0.0018
C 3.0181 -0.1288 -1.2443
C -0.3883 0.3326 0.6941
H 2.3654 2.3360 -1.8014
H -0.0219 0.6212 -2.6865
C 1.5839 0.4275 -1.2028
H -0.8949 -2.5437 2.6094
H -3.2715 0.1232 1.2844
C -0.7762 -2.0031 1.6695
C -2.1828 -0.4588 -1.0777
H -2.5422 1.7130 1.5799
C -0.6543 -0.5050 1.9738
H 3.5901 0.4084 -2.0013
H -1.2653 2.8110 -0.3358
H -3.6535 1.4706 0.2272
H -1.5984 -0.1711 2.3999
C 0.6619 -1.7810 -0.2409
C -2.8550 1.0094 0.8098
H -2.4193 -1.3743 -0.5435
C 0.4012 -0.2796 3.0592
H -3.0931 -0.1061 -1.5602
H -1.4727 -0.6807 -1.8671
N 0.3633 -2.5538 0.9565
H 1.6013 0.5680 -3.3451
H 1.1731 -2.5569 1.5633
C -1.5297 1.9259 -0.9327
H 3.5202 0.0111 -0.2854
H 0.0846 -0.7979 3.9649
H 1.3807 -0.6700 2.7860
H 2.2141 2.1604 -0.0488
C 1.7370 1.9381 -1.0031
F -0.0100 1.6094 1.1825
H 0.5165 0.7747 3.2924
O -1.7745 2.0284 -2.1106

**C[C@@H]1CNC[C@@H](C(C)(C)C)[C@]1(F)C(C)(C)C=O, C14H26FNO**

Rotational constants (GHz): 0.669, 0.406, 0.390

43
C[C@@H]1CNC[C@@H](C(C)(C)C)[C@]1(F)C(C)(C)C=O C14H26FNO
C 1.8764 -0.7222 1.8511
O -0.9284 -2.4096 2.6658
H -0.6196 1.4968 -2.6310
C -1.4971 0.7914 0.4552
C 0.4042 1.6416 -2.2828
H 0.4244 -0.3515 3.9494
H -2.5161 -2.2083 -0.4775
H 1.5494 -1.5513 -2.8924
H -1.1815 2.6768 1.4786
C 0.3474 -0.5441 1.8134
H 2.5683 1.2173 -0.5725
C -1.0097 -1.0993 -1.3282
H 2.2660 -1.2350 0.9734
C 0.2867 -0.4665 -0.7823
C -0.0765 0.1345 3.1136
H 3.0145 -0.3625 -1.2251
H -0.7588 -1.9851 -1.9080
H -3.4054 -0.0686 -0.0022
H -2.6916 -0.6794 1.4981
C 1.1341 -0.5697 -3.1305
H -2.1714 1.5425 2.3993
H 0.2035 1.1856 3.1052
H 3.0490 1.0599 -2.2627
C 1.0605 0.3186 -1.8808
C -1.9402 1.9016 1.4015
F 0.7395 1.4510 0.6456
H 1.7860 -0.1020 -3.8689
H 0.2138 -2.6354 1.0319
N -1.8384 -1.5113 -0.2085
H -1.5357 1.2315 -0.5437
C -0.2044 -1.9713 1.8042
H 2.3642 0.2466 1.9262
H 0.9403 -1.3034 -0.5314
H -1.1430 0.0383 3.2883
C 2.5065 0.5783 -1.4474
C -2.4664 -0.3850 0.4699
H -1.5283 -0.4079 -2.0069
H -2.8449 2.3597 0.9998
H 2.1444 -1.3111 2.7283
C -0.0445 0.2850 0.5533
H 0.3972 2.3564 -1.4641
H 0.9659 2.0798 -3.1096
H 0.1594 -0.7127 -3.5953